## Computed bond strengths (gas phase, 298.15 K, from a machine-learned potential, ±0.6 kcal/mol)

### O=C(CCNc1ncn[nH]1)N1CCCCC1

| bond | radicals formed | bond dissociation enthalpy (kcal/mol) |
| --- | --- | --- |
| C-H | O=C(CCNc1n[c]n[nH]1)N1CCCCC1 + [H] | 117.7 |
| C-N | [NH]CCC(=O)N1CCCCC1 + [c]1ncn[nH]1 | 113.2 |
| C-H | O=C(CCNc1ncn[nH]1)N1C[CH]CCC1 + [H] | 100.6 |
| C-H | O=C(CCNc1ncn[nH]1)N1CC[CH]CC1 + [H] | 99.2 |
| C-H | O=C(C[CH]Nc1ncn[nH]1)N1CCCCC1 + [H] | 95.8 |
| C-H | O=C([CH]CNc1ncn[nH]1)N1CCCCC1 + [H] | 95.6 |
| C-N | O=[C]CCNc1ncn[nH]1 + C1CC[N]CC1 | 94.3 |
| C-H | O=C(CCNc1ncn[nH]1)N1[CH]CCCC1 + [H] | 92.8 |
| N-H | O=C(CC[N]c1ncn[nH]1)N1CCCCC1 + [H] | 90.9 |
| C-C | O=[C]N1CCCCC1 + [CH2]CNc1ncn[nH]1 | 90.1 |
| N-H | O=C(CCNC1=NC=N[N]1)N1CCCCC1 + [H] | 89.8 |
| C-C | [CH2]C(=O)N1CCCCC1 + [CH2]Nc1ncn[nH]1 | 84.3 |
| C-N | [CH2]CC(=O)N1CCCCC1 + [NH]c1ncn[nH]1 | 77.7 |

### O=C(CCO)C1(C(F)F)CNC1

| bond | radicals formed | bond dissociation enthalpy (kcal/mol) |
| --- | --- | --- |
| C-F | O=C(CCO)C1([CH]F)CNC1 + [F] | 119.8 |
| O-H | [O]CCC(=O)C1(C(F)F)CNC1 + [H] | 107.7 |
| C-H | O=C(CCO)C1([C](F)F)CNC1 + [H] | 102.7 |
| C-O | [CH2]CC(=O)C1(C(F)F)CNC1 + [OH] | 95.9 |
| N-H | O=C(CCO)C1(C(F)F)C[N]C1 + [H] | 94.9 |
| C-H | O=C(C[CH]O)C1(C(F)F)CNC1 + [H] | 94.4 |
| C-H | O=C(CCO)C1(C(F)F)[CH]NC1 + [H] | 93.2 |
| C-H | O=C([CH]CO)C1(C(F)F)CNC1 + [H] | 93.1 |
| C-C | O=[C]C1(C(F)F)CNC1 + [CH2]CO | 87.5 |
| C-C | O=[C]CCO + FC(F)[C]1CNC1 | 86.2 |
| C-C | O=C(CCO)[C]1CNC1 + F[CH]F | 86.2 |
| C-C | [CH2]C(=O)C1(C(F)F)CNC1 + [CH2]O | 82.9 |

### O=C(CCOC1CCC2CCCCC2CCO1)c1ccccc1

| bond | radicals formed | bond dissociation enthalpy (kcal/mol) |
| --- | --- | --- |
| C-H | O=C(CCOC1CCC2CCCCC2CCO1)c1cc[c]cc1 + [H] | 112.7 |
| C-H | O=C(CCOC1CCC2CCCCC2CCO1)c1c[c]ccc1 + [H] | 112.6 |
| C-H | O=C(CCOC1CCC2CCCCC2CCO1)c1[c]cccc1 + [H] | 112.0 |
| C-C | O=[C]CCOC1CCC2CCCCC2CCO1 + [c]1ccccc1 | 100.5 |
| C-H | O=C(CCOC1CCC2CCC[CH]C2CCO1)c1ccccc1 + [H] | 99.2 |
| C-H | O=C(C[CH]OC1CCC2CCCCC2CCO1)c1ccccc1 + [H] | 99.1 |
| C-H | O=C(CCOC1CCC2CC[CH]CC2CCO1)c1ccccc1 + [H] | 99.0 |
| C-H | O=C(CCOC1CCC2C[CH]CCC2CCO1)c1ccccc1 + [H] | 99.0 |
| C-H | O=C(CCOC1CCC2[CH]CCCC2CCO1)c1ccccc1 + [H] | 98.7 |
| C-H | O=C(CCOC1[CH]CC2CCCCC2CCO1)c1ccccc1 + [H] | 98.6 |
| C-H | O=C(CCOC1CCC2CCCC[C]2CCO1)c1ccccc1 + [H] | 98.1 |
| C-H | O=C(CCOC1CCC2CCCCC2[CH]CO1)c1ccccc1 + [H] | 96.2 |
| C-H | O=C(CCOC1CC[C]2CCCCC2CCO1)c1ccccc1 + [H] | 94.8 |
| C-H | O=C(CCOC1CCC2CCCCC2C[CH]O1)c1ccccc1 + [H] | 94.5 |
| C-H | O=C(CCOC1C[CH]C2CCCCC2CCO1)c1ccccc1 + [H] | 94.4 |
| C-H | O=C([CH]COC1CCC2CCCCC2CCO1)c1ccccc1 + [H] | 94.2 |
| C-H | O=C(CCO[C]1CCC2CCCCC2CCO1)c1ccccc1 + [H] | 94.0 |
| C-O | [O]CCC(=O)c1ccccc1 + [CH]1CCC2CCCCC2CCO1 | 91.4 |
| C-C | O=[C]c1ccccc1 + [CH2]COC1CCC2CCCCC2CCO1 | 87.6 |
| C-O | [CH2]CC(=O)c1ccccc1 + [O]C1CCC2CCCCC2CCO1 | 87.6 |
| C-C | [CH2]C(=O)c1ccccc1 + [CH2]OC1CCC2CCCCC2CCO1 | 84.5 |